Enthalpies of homolysis, computed (isolated molecules, 298.15 K, some bonds left out, ±2 kJ/mol)

**CC(C)CN(C=O)CCF**

{"bond": "C-C", "radicals_formed": "[CH3] + C[CH]CN(C=O)CCF", "enthalpy_of_homolysis_kj_per_mol": 371}
{"bond": "C-C", "radicals_formed": "C[CH]C + [CH2]N(C=O)CCF", "enthalpy_of_homolysis_kj_per_mol": 345}
{"bond": "C-N", "radicals_formed": "[CH2]C(C)C + O=C[N]CCF", "enthalpy_of_homolysis_kj_per_mol": 401}
{"bond": "C-N", "radicals_formed": "CC(C)C[N]CCF + [CH]=O", "enthalpy_of_homolysis_kj_per_mol": 395}
{"bond": "C-N", "radicals_formed": "CC(C)C[N]C=O + [CH2]CF", "enthalpy_of_homolysis_kj_per_mol": 395}
{"bond": "C-C", "radicals_formed": "[CH2]N(C=O)CC(C)C + [CH2]F", "enthalpy_of_homolysis_kj_per_mol": 355}
{"bond": "C-F", "radicals_formed": "[CH2]CN(C=O)CC(C)C + [F]", "enthalpy_of_homolysis_kj_per_mol": 475}
{"bond": "C-H", "radicals_formed": "[CH2]C(C)CN(C=O)CCF + [H]", "enthalpy_of_homolysis_kj_per_mol": 426}
{"bond": "C-H", "radicals_formed": "C[C](C)CN(C=O)CCF + [H]", "enthalpy_of_homolysis_kj_per_mol": 408}
{"bond": "C-H", "radicals_formed": "CC(C)[CH]N(C=O)CCF + [H]", "enthalpy_of_homolysis_kj_per_mol": 398}
{"bond": "C-H", "radicals_formed": "CC(C)CN([C]=O)CCF + [H]", "enthalpy_of_homolysis_kj_per_mol": 397}
{"bond": "C-H", "radicals_formed": "CC(C)CN([CH]CF)C=O + [H]", "enthalpy_of_homolysis_kj_per_mol": 390}
{"bond": "C-H", "radicals_formed": "CC(C)CN(C=O)C[CH]F + [H]", "enthalpy_of_homolysis_kj_per_mol": 425}

**COc1c[nH]c(C(F)(F)F)n1**

{"bond": "C-O", "radicals_formed": "[CH3] + [O]c1c[nH]c(C(F)(F)F)n1", "enthalpy_of_homolysis_kj_per_mol": 262}
{"bond": "C-O", "radicals_formed": "C[O] + FC(F)(F)c1n[c]c[nH]1", "enthalpy_of_homolysis_kj_per_mol": 451}
{"bond": "C-C", "radicals_formed": "COc1c[nH][c]n1 + F[C](F)F", "enthalpy_of_homolysis_kj_per_mol": 474}
{"bond": "C-F", "radicals_formed": "COc1c[nH]c([C](F)F)n1 + [F]", "enthalpy_of_homolysis_kj_per_mol": 505}
{"bond": "C-H", "radicals_formed": "[CH2]Oc1c[nH]c(C(F)(F)F)n1 + [H]", "enthalpy_of_homolysis_kj_per_mol": 412}
{"bond": "C-H", "radicals_formed": "COc1[c][nH]c(C(F)(F)F)n1 + [H]", "enthalpy_of_homolysis_kj_per_mol": 514}
{"bond": "N-H", "radicals_formed": "COC1=C[N]C(C(F)(F)F)=N1 + [H]", "enthalpy_of_homolysis_kj_per_mol": 361}

**CSc1[nH]ccc1F**

{"bond": "C-S", "radicals_formed": "[CH3] + Fc1cc[nH]c1[S]", "enthalpy_of_homolysis_kj_per_mol": 241}
{"bond": "C-S", "radicals_formed": "C[S] + Fc1[c][nH]cc1", "enthalpy_of_homolysis_kj_per_mol": 403}
{"bond": "C-F", "radicals_formed": "CSc1[c]cc[nH]1 + [F]", "enthalpy_of_homolysis_kj_per_mol": 545}
{"bond": "C-H", "radicals_formed": "[CH2]Sc1[nH]ccc1F + [H]", "enthalpy_of_homolysis_kj_per_mol": 400}
{"bond": "N-H", "radicals_formed": "CSC1=C(F)C=C[N]1 + [H]", "enthalpy_of_homolysis_kj_per_mol": 366}
{"bond": "C-H", "radicals_formed": "CSc1[nH][c]cc1F + [H]", "enthalpy_of_homolysis_kj_per_mol": 499}
{"bond": "C-H", "radicals_formed": "CSc1[nH]c[c]c1F + [H]", "enthalpy_of_homolysis_kj_per_mol": 505}

**O=[N+]([O-])c1cc(F)c(OC(F)(F)F)cn1**

{"bond": "C-F", "radicals_formed": "O=[N+]([O-])c1c[c]c(OC(F)(F)F)cn1 + [F]", "enthalpy_of_homolysis_kj_per_mol": 518}
{"bond": "C-O", "radicals_formed": "O=[N+]([O-])c1cc(F)[c]cn1 + [O]C(F)(F)F", "enthalpy_of_homolysis_kj_per_mol": 452}
{"bond": "C-O", "radicals_formed": "[O]c1cnc([N+](=O)[O-])cc1F + F[C](F)F", "enthalpy_of_homolysis_kj_per_mol": 340}
{"bond": "C-F", "radicals_formed": "O=[N+]([O-])c1cc(F)c(O[C](F)F)cn1 + [F]", "enthalpy_of_homolysis_kj_per_mol": 533}
{"bond": "C-H", "radicals_formed": "O=[N+]([O-])c1[c]c(F)c(OC(F)(F)F)cn1 + [H]", "enthalpy_of_homolysis_kj_per_mol": 492}
{"bond": "C-H", "radicals_formed": "O=[N+]([O-])c1cc(F)c(OC(F)(F)F)[c]n1 + [H]", "enthalpy_of_homolysis_kj_per_mol": 459}

**C[Si](C)(C)CC(=N)OCCCl**

{"bond": "C-Si", "radicals_formed": "[CH3] + C[Si](C)CC(=N)OCCCl", "enthalpy_of_homolysis_kj_per_mol": 388}
{"bond": "C-Si", "radicals_formed": "C[Si](C)C + [CH2]C(=N)OCCCl", "enthalpy_of_homolysis_kj_per_mol": 371}
{"bond": "C-C", "radicals_formed": "[CH2][Si](C)(C)C + N=[C]OCCCl", "enthalpy_of_homolysis_kj_per_mol": 404}
{"bond": "C-O", "radicals_formed": "C[Si](C)(C)C[C]=N + [O]CCCl", "enthalpy_of_homolysis_kj_per_mol": 414}
{"bond": "C-O", "radicals_formed": "C[Si](C)(C)CC(=N)[O] + [CH2]CCl", "enthalpy_of_homolysis_kj_per_mol": 331}
{"bond": "C-C", "radicals_formed": "[CH2]OC(=N)C[Si](C)(C)C + [CH2]Cl", "enthalpy_of_homolysis_kj_per_mol": 371}
{"bond": "C-Cl", "radicals_formed": "[CH2]COC(=N)C[Si](C)(C)C + [Cl]", "enthalpy_of_homolysis_kj_per_mol": 360}
{"bond": "C-H", "radicals_formed": "[CH2][Si](C)(C)CC(=N)OCCCl + [H]", "enthalpy_of_homolysis_kj_per_mol": 424}
{"bond": "C-H", "radicals_formed": "C[Si](C)(C)[CH]C(=N)OCCCl + [H]", "enthalpy_of_homolysis_kj_per_mol": 396}
{"bond": "N-H", "radicals_formed": "C[Si](C)(C)CC(=[N])OCCCl + [H]", "enthalpy_of_homolysis_kj_per_mol": 413}
{"bond": "C-H", "radicals_formed": "C[Si](C)(C)CC(=N)O[CH]CCl + [H]", "enthalpy_of_homolysis_kj_per_mol": 402}
{"bond": "C-H", "radicals_formed": "C[Si](C)(C)CC(=N)OC[CH]Cl + [H]", "enthalpy_of_homolysis_kj_per_mol": 409}

**CC(C)CC(=O)c1cccc(S(C)(=O)=O)c1**

{"bond": "C-C", "radicals_formed": "[CH3] + C[CH]CC(=O)c1cccc(S(C)(=O)=O)c1", "enthalpy_of_homolysis_kj_per_mol": 370}
{"bond": "C-C", "radicals_formed": "C[CH]C + [CH2]C(=O)c1cccc(S(C)(=O)=O)c1", "enthalpy_of_homolysis_kj_per_mol": 346}
{"bond": "C-C", "radicals_formed": "[CH2]C(C)C + CS(=O)(=O)c1cccc([C]=O)c1", "enthalpy_of_homolysis_kj_per_mol": 359}
{"bond": "C-C", "radicals_formed": "CC(C)C[C]=O + CS(=O)(=O)c1c[c]ccc1", "enthalpy_of_homolysis_kj_per_mol": 410}
{"bond": "C-S", "radicals_formed": "CC(C)CC(=O)c1c[c]ccc1 + C[S](=O)=O", "enthalpy_of_homolysis_kj_per_mol": 346}
{"bond": "C-S", "radicals_formed": "CC(C)CC(=O)c1cccc([S](=O)=O)c1 + [CH3]", "enthalpy_of_homolysis_kj_per_mol": 301}
{"bond": "C-H", "radicals_formed": "[CH2]C(C)CC(=O)c1cccc(S(C)(=O)=O)c1 + [H]", "enthalpy_of_homolysis_kj_per_mol": 426}
{"bond": "C-H", "radicals_formed": "C[C](C)CC(=O)c1cccc(S(C)(=O)=O)c1 + [H]", "enthalpy_of_homolysis_kj_per_mol": 403}
{"bond": "C-H", "radicals_formed": "CC(C)[CH]C(=O)c1cccc(S(C)(=O)=O)c1 + [H]", "enthalpy_of_homolysis_kj_per_mol": 383}
{"bond": "C-H", "radicals_formed": "CC(C)CC(=O)c1[c]ccc(S(C)(=O)=O)c1 + [H]", "enthalpy_of_homolysis_kj_per_mol": 472}
{"bond": "C-H", "radicals_formed": "CC(C)CC(=O)c1c[c]cc(S(C)(=O)=O)c1 + [H]", "enthalpy_of_homolysis_kj_per_mol": 474}
{"bond": "C-H", "radicals_formed": "CC(C)CC(=O)c1cc[c]c(S(C)(=O)=O)c1 + [H]", "enthalpy_of_homolysis_kj_per_mol": 479}
{"bond": "C-H", "radicals_formed": "[CH2]S(=O)(=O)c1cccc(C(=O)CC(C)C)c1 + [H]", "enthalpy_of_homolysis_kj_per_mol": 436}
{"bond": "C-H", "radicals_formed": "CC(C)CC(=O)c1[c]c(S(C)(=O)=O)ccc1 + [H]", "enthalpy_of_homolysis_kj_per_mol": 474}